Computed electron affinities of radicals (gas phase, 298.15 K, machine-learned potential, ±0.6 kcal/mol)

radical	anion	electron affinity (kcal/mol)
CN(C)C1CC[C](C(N)=O)CC1	CN(C)C1CC[C-](C(N)=O)CC1	32.8
[CH2]C(=O)OCC(=S)Cc1ccccc1	[CH2-]C(=O)OCC(=S)Cc1ccccc1	54.3
COCCNC(=O)[CH]C(F)(F)F	COCCNC(=O)[CH-]C(F)(F)F	57.1
[CH2]C(=O)NCC(=O)C(=O)Cc1ccc(C#N)cc1	[CH2-]C(=O)NCC(=O)C(=O)Cc1ccc(C#N)cc1	61.8
CC(=O)N[CH]C(=O)C(=O)Cc1ccc(C#N)cc1	CC(=O)N[CH-]C(=O)C(=O)Cc1ccc(C#N)cc1	62.3
CN(C)C1CCC(C([NH])=O)CC1	CN(C)C1CCC(C([NH-])=O)CC1	67.2
NCC[N]C(=O)NC[N+](=O)[O-]	NCC[N-]C(=O)NC[N+](=O)[O-]	73.2
COCC[N]C(=O)CC(F)(F)F	COCC[N-]C(=O)CC(F)(F)F	74.8
CC(=O)NCC(=O)C(=O)[CH]c1ccc(C#N)cc1	CC(=O)NCC(=O)C(=O)[CH-]c1ccc(C#N)cc1	77.2
NCCNC(=O)[N]C[N+](=O)[O-]	NCCNC(=O)[N-]C[N+](=O)[O-]	78.1
CC(=O)[N]CC(=O)C(=O)Cc1ccc(C#N)cc1	CC(=O)[N-]CC(=O)C(=O)Cc1ccc(C#N)cc1	87.3
[C]#Cc1cc(OC(F)(F)F)nc(C(C)C)c1	[C-]#Cc1cc(OC(F)(F)F)nc(C(C)C)c1	89.0